A relaxed molecule: calculated positions (Å); atoms in the order of the SMILES, hydrogens last

O=[N+]([O-])c1ccc([C@@H]2C=C[C@H](S)C=C2)cc1

27
O=[N+]([O-])c1ccc([C@@H]2C=C[C@H](S)C=C2)cc1
O -2.222 4.935 0.174
N -2.506 3.799 0.526
O -3.542 3.483 1.093
C -1.532 2.737 0.248
C -0.348 3.066 -0.387
C 0.568 2.052 -0.646
C 0.301 0.736 -0.278
C 1.299 -0.371 -0.561
C 0.715 -1.389 -1.497
C 0.621 -2.690 -1.219
C 1.077 -3.290 0.070
S -0.293 -4.195 0.891
C 1.686 -2.292 1.000
C 1.779 -0.992 0.720
C -0.906 0.441 0.361
C -1.831 1.436 0.630
H -0.157 4.090 -0.666
H 1.498 2.290 -1.143
H 2.156 0.101 -1.056
H 0.349 -1.019 -2.447
H 0.181 -3.369 -1.937
H 1.788 -4.097 -0.126
H -1.065 -3.119 1.083
H 2.046 -2.670 1.948
H 2.218 -0.319 1.447
H -1.117 -0.580 0.649
H -2.767 1.227 1.123